Conformers (computed, isolated molecules, atoms numbered as in the SMILES, hydrogens last, from a machine-learned potential, ±0.4 kJ/mol):

C1CC(CCC[C@@H]2CC[C@@H]3NCCOC[C@H]3C2)C1:

conformer: shape | relative energy (kJ/mol)
1: C2-C3-C4-C5 174°; C3-C4-C5-C6 178°; C4-C5-C6-C7 57°; C5-C6-C7-C8 177°; C6 on C7 axial; N11 on C10 equatorial; C15 on C16 equatorial | 0.00
2: C2-C3-C4-C5 170°; C3-C4-C5-C6 58°; C4-C5-C6-C7 55°; C5-C6-C7-C8 -179°; C6 on C7 axial; N11 on C10 equatorial; C15 on C16 equatorial | 1.91
3: C2-C3-C4-C5 -172°; C3-C4-C5-C6 -61°; C4-C5-C6-C7 179°; C5-C6-C7-C8 -175°; C6 on C7 axial; N11 on C10 equatorial; C15 on C16 equatorial | 5.56
4: C2-C3-C4-C5 40°; C3-C4-C5-C6 -90°; C4-C5-C6-C7 -179°; C5-C6-C7-C8 -68°; C6 on C7 axial; N11 on C10 equatorial; C15 on C16 equatorial | 6.87
5: C2-C3-C4-C5 170°; C3-C4-C5-C6 59°; C4-C5-C6-C7 65°; C5-C6-C7-C8 -91°; C6 on C7 axial; N11 on C10 equatorial; C15 on C16 equatorial | 7.96

C1CC(CCC[C@@H]2CC[C@H]3NCCOC[C@@H]3C2)C1:

1: C2-C3-C4-C5 68°; C3-C4-C5-C6 -176°; C4-C5-C6-C7 -173°; C5-C6-C7-C8 -61°; C6 on C7 equatorial; N11 on C10 equatorial; C15 on C16 equatorial | 0.00
2: C2-C3-C4-C5 -170°; C3-C4-C5-C6 -178°; C4-C5-C6-C7 178°; C5-C6-C7-C8 -171°; C6 on C7 equatorial; N11 on C10 equatorial; C15 on C16 equatorial | 0.08
3: C2-C3-C4-C5 -67°; C3-C4-C5-C6 -177°; C4-C5-C6-C7 -59°; C5-C6-C7-C8 -56°; C6 on C7 equatorial; N11 on C10 equatorial; C15 on C16 equatorial | 0.51
4: C2-C3-C4-C5 -64°; C3-C4-C5-C6 -63°; C4-C5-C6-C7 -169°; C5-C6-C7-C8 -61°; C6 on C7 equatorial; N11 on C10 equatorial; C15 on C16 equatorial | 1.38
5: C2-C3-C4-C5 65°; C3-C4-C5-C6 70°; C4-C5-C6-C7 -175°; C5-C6-C7-C8 -60°; C6 on C7 equatorial; N11 on C10 equatorial; C15 on C16 equatorial | 2.40